Proton affinities, computed (isolated molecules, 298.15 K, ±2 kJ/mol)

CNc1cccc(C(=O)c2ccc3cnsc3c2)c1

| ion formed | atom | proton affinity (kJ/mol) |
| --- | --- | --- |
| CNc1cccc(C(=O)c2ccc3c[nH+]sc3c2)c1 | N | 901 |
| C[NH2+]c1cccc(C(=O)c2ccc3cnsc3c2)c1 | N | 900 |
| CNc1cccc(C(=[OH+])c2ccc3cnsc3c2)c1 | O | 896 |

CC(=O)OCC(=O)CN

| ion formed | atom | proton affinity (kJ/mol) |
| --- | --- | --- |
| CC(=O)OCC(=O)C[NH3+] | N | 924 |
| CC(=[OH+])OCC(=O)CN | O | 842 |